Geometry (calculated, gas phase, Å, at the energy minimum):

**CSc1cccc(/C=C\CCc2ccccc2)c1, C17H18S**

Rotational constants (GHz): 0.553, 0.353, 0.277

36
CSc1cccc(/C=C\CCc2ccccc2)c1 C17H18S
C 3.0937 0.9874 2.1660
S 2.5243 -0.6492 2.6339
C 1.7654 -1.2290 1.1572
C 1.2950 -2.5465 1.1729
C 0.6677 -3.0690 0.0531
C 0.4851 -2.2895 -1.0859
C 0.9311 -0.9695 -1.1057
C 0.7265 -0.0827 -2.2694
C -0.4455 0.1857 -2.8582
C -1.7961 -0.3061 -2.4355
C -2.5426 0.7531 -1.6039
C -1.8839 0.9947 -0.2720
C -1.1814 2.1684 -0.0127
C -0.5520 2.3678 1.2142
C -0.6115 1.3871 2.1966
C -1.3045 0.2061 1.9457
C -1.9352 0.0162 0.7236
C 1.5907 -0.4544 0.0150
H 3.5978 1.3857 3.0433
H 3.8012 0.9335 1.3415
H 2.2584 1.6345 1.9066
H 1.4343 -3.1559 2.0561
H 0.3234 -4.0939 0.0647
H 0.0095 -2.7077 -1.9619
H 1.6079 0.4358 -2.6311
H -0.4386 0.8997 -3.6756
H -2.3911 -0.5455 -3.3189
H -1.7124 -1.2145 -1.8427
H -2.5949 1.6889 -2.1637
H -3.5682 0.4130 -1.4478
H -1.1283 2.9347 -0.7759
H -0.0195 3.2911 1.4003
H -0.1197 1.5332 3.1484
H -1.3442 -0.5676 2.6999
H -2.4685 -0.9079 0.5348
H 1.9258 0.5726 -0.0132

**CSc1cccc(/C=C\CN)c1, C10H13NS**

Rotational constants (GHz): 0.988, 0.670, 0.414

25
CSc1cccc(/C=C\CN)c1 C10H13NS
C 0.0803 -1.8041 -2.5461
S 1.7994 -1.7058 -2.0361
C 1.6889 -0.8900 -0.4818
C 2.8850 -0.7209 0.2239
C 2.8742 -0.1049 1.4657
C 1.6819 0.3549 2.0139
C 0.4864 0.2171 1.3073
C -0.7594 0.7252 1.9012
C -1.7953 1.2850 1.2604
C -1.8961 1.5575 -0.2101
N -2.5667 0.4490 -0.9105
C 0.4944 -0.4236 0.0618
H -0.5086 -2.3816 -1.8374
H 0.0901 -2.3140 -3.5065
H -0.3575 -0.8162 -2.6663
H 3.8126 -1.0856 -0.1969
H 3.8000 0.0127 2.0114
H 1.6773 0.8321 2.9848
H -0.8170 0.6584 2.9822
H -2.6413 1.5988 1.8619
H -0.8983 1.6683 -0.6353
H -2.4184 2.5099 -0.3437
H -2.8504 0.7480 -1.8353
H -3.4151 0.1981 -0.4186
H -0.4464 -0.5683 -0.4500

**CSc1cccc(/C=C/CO)c1, C10H12OS**

Rotational constants (GHz): 1.209, 0.413, 0.313

24
CSc1cccc(/C=C/CO)c1 C10H12OS
C 0.1113 3.4921 0.6930
S 1.8389 3.0711 0.4510
C 1.7749 1.3451 0.1210
C 3.0070 0.7044 -0.0719
C 3.0442 -0.6554 -0.3253
C 1.8649 -1.3930 -0.3920
C 0.6326 -0.7679 -0.2143
C -0.5919 -1.5727 -0.3051
C -1.8464 -1.1158 -0.3929
C -3.0351 -2.0169 -0.4644
O -3.9284 -1.8010 0.6228
C 0.5996 0.6083 0.0491
H -0.4696 3.3232 -0.2110
H 0.0992 4.5534 0.9280
H -0.3157 2.9395 1.5269
H 3.9234 1.2763 -0.0142
H 3.9964 -1.1465 -0.4688
H 1.8997 -2.4560 -0.5891
H -0.4386 -2.6479 -0.3217
H -2.0555 -0.0520 -0.3981
H -3.6227 -1.8130 -1.3584
H -2.7098 -3.0604 -0.5044
H -3.4253 -1.9051 1.4332
H -0.3532 1.0901 0.2064

**CSc1cccc(/C=C\CO)c1, C10H12OS**

Rotational constants (GHz): 0.991, 0.679, 0.416

24
CSc1cccc(/C=C\CO)c1 C10H12OS
C 0.2392 0.6803 -3.0567
S -0.7991 1.9631 -2.3474
C -0.7500 1.5906 -0.6302
C -1.5063 2.4109 0.2141
C -1.4999 2.1890 1.5825
C -0.7571 1.1458 2.1242
C -0.0223 0.3014 1.2900
C 0.7322 -0.8097 1.8872
C 0.9550 -2.0215 1.3558
C 0.4445 -2.5124 0.0346
O 1.3244 -2.2270 -1.0582
C -0.0073 0.5442 -0.0895
H 0.2111 0.8450 -4.1311
H 1.2660 0.7631 -2.7090
H -0.1460 -0.3121 -2.8346
H -2.0850 3.2233 -0.2049
H -2.0770 2.8339 2.2300
H -0.7540 0.9770 3.1927
H 1.1185 -0.6223 2.8832
H 1.5367 -2.7244 1.9411
H -0.4946 -2.0243 -0.2170
H 0.2631 -3.5878 0.0890
H 2.1978 -2.5491 -0.8259
H 0.6101 -0.0769 -0.7199

**CSc1cccc(/C=C/C[N+](=O)[O-])c1, C10H11NO2S**

Rotational constants (GHz): 1.023, 0.265, 0.217

25
CSc1cccc(/C=C/C[N+](=O)[O-])c1 C10H11NO2S
C 0.6063 -3.5427 -0.6653
S 1.8264 -3.2505 0.6179
C 1.6175 -1.5423 0.9731
C 2.4428 -1.0141 1.9769
C 2.3430 0.3213 2.3228
C 1.4287 1.1493 1.6759
C 0.6063 0.6399 0.6738
C -0.3374 1.5468 0.0118
C -1.1229 1.2571 -1.0308
C -2.0202 2.2751 -1.6440
N -3.4566 1.8349 -1.5617
O -4.2591 2.6109 -1.0714
O -3.7186 0.7288 -2.0069
C 0.7051 -0.7158 0.3308
H 0.7060 -4.5930 -0.9275
H 0.8063 -2.9382 -1.5473
H -0.4026 -3.3620 -0.3013
H 3.1515 -1.6583 2.4799
H 2.9775 0.7212 3.1009
H 1.3529 2.1931 1.9491
H -0.3723 2.5526 0.4187
H -1.1339 0.2759 -1.4850
H -1.8343 2.3900 -2.7111
H -1.9699 3.2364 -1.1453
H 0.0576 -1.1162 -0.4340

**CSc1cccc(/C=C\C[N+](=O)[O-])c1, C10H11NO2S**

Rotational constants (GHz): 0.836, 0.435, 0.296

25
CSc1cccc(/C=C\C[N+](=O)[O-])c1 C10H11NO2S
C 2.7335 1.5801 -0.5375
S 1.9281 2.5267 0.7591
C 0.5641 1.5099 1.1954
C -0.2605 1.9784 2.2243
C -1.3423 1.2227 2.6473
C -1.6235 -0.0013 2.0508
C -0.8278 -0.4663 1.0036
C -1.1581 -1.7635 0.3880
C -1.1789 -2.0765 -0.9137
C -0.9253 -1.1237 -2.0357
N 0.3544 -1.4959 -2.7313
O 0.3133 -2.4517 -3.4863
O 1.3538 -0.8396 -2.4748
C 0.2766 0.2879 0.5890
H 3.5908 2.1763 -0.8398
H 2.0792 1.4329 -1.3923
H 3.0815 0.6188 -0.1670
H -0.0394 2.9259 2.6973
H -1.9661 1.5877 3.4510
H -2.4648 -0.5916 2.3878
H -1.4551 -2.5423 1.0815
H -1.4439 -3.0837 -1.2064
H -1.6934 -1.2113 -2.7994
H -0.8132 -0.0989 -1.7022
H 0.9171 -0.1007 -0.1888